Bond dissociation enthalpy by substituent, computed (isolated molecules, 298.15 K, ±0.5 kcal/mol)

substituent: molecule; product; bond dissociation enthalpy (kcal/mol)
carboxy: O=C(O)c1cccc(CCl)c1; O=C(O)c1cc[c]c(CCl)c1 + [H]; 113.3
benzyl: ClCc1cccc(Cc2ccccc2)c1; ClCc1[c]ccc(Cc2ccccc2)c1 + [H]; 113.3
ethyl: CCc1cccc(CCl)c1; CCc1cc[c]c(CCl)c1 + [H]; 113.4
carboxymethyl: O=C(O)Cc1cccc(CCl)c1; O=C(O)Cc1cc[c]c(CCl)c1 + [H]; 113.4
methyl: Cc1cccc(CCl)c1; Cc1cc[c]c(CCl)c1 + [H]; 113.4
phenyl: ClCc1cccc(-c2ccccc2)c1; ClCc1[c]ccc(-c2ccccc2)c1 + [H]; 113.4
4-fluorophenyl: Fc1ccc(-c2cccc(CCl)c2)cc1; Fc1ccc(-c2cc[c]c(CCl)c2)cc1 + [H]; 113.4
fluoromethyl: FCc1cccc(CCl)c1; FCc1cc[c]c(CCl)c1 + [H]; 113.5
cyano: N#Cc1cccc(CCl)c1; N#Cc1cc[c]c(CCl)c1 + [H]; 113.6
nitrooxy: O=[N+]([O-])Oc1cccc(CCl)c1; O=[N+]([O-])Oc1cc[c]c(CCl)c1 + [H]; 113.8
dimethoxyphosphoryloxy: COP(=O)(OC)Oc1cccc(CCl)c1; COP(=O)(OC)Oc1cc[c]c(CCl)c1 + [H]; 113.8
hydroxy: Oc1cccc(CCl)c1; Oc1cc[c]c(CCl)c1 + [H]; 114.2

isopropenyl: C=C(C)CBc1ccncc1; [CH2]C(=C)C + [BH]c1ccncc1; 91.5
4-aminophenyl: Nc1ccc(CBc2ccncc2)cc1; [CH2]c1ccc(N)cc1 + [BH]c1ccncc1; 92.0
chloromethyl: ClCCBc1ccncc1; [CH2]CCl + [BH]c1ccncc1; 103.5
tert-butyl: CC(C)(C)CBc1ccncc1; [CH2]C(C)(C)C + [BH]c1ccncc1; 103.9
dihydroxyboryl: OB(O)CBc1ccncc1; [CH2]B(O)O + [BH]c1ccncc1; 104.2
nitro: O=[N+]([O-])CBc1ccncc1; [CH2][N+](=O)[O-] + [BH]c1ccncc1; 104.5

cyanomethyl: CSC(NCC#N)C(=O)O; CS[C](NCC#N)C(=O)O + [H]; 78.4
2-thienyl: CSC(Nc1cccs1)C(=O)O; CS[C](Nc1cccs1)C(=O)O + [H]; 78.6
H: CSC(N)C(=O)O; CS[C](N)C(=O)O + [H]; 79.0
dimethylamino: CSC(NN(C)C)C(=O)O; CS[C](NN(C)C)C(=O)O + [H]; 79.5
4-(trifluoromethyl)phenyl: CSC(Nc1ccc(C(F)(F)F)cc1)C(=O)O; CS[C](Nc1ccc(C(F)(F)F)cc1)C(=O)O + [H]; 80.9
aminomethyl: CSC(NCN)C(=O)O; CS[C](NCN)C(=O)O + [H]; 82.5